Conformers of Nc1cc(OCF)c(Oc2cnoc2)cn1 (computed, isolated molecules, atoms numbered as in the SMILES, hydrogens last, machine-learned potential, ±0.4 kJ/mol)

conformer	shape	energy above the lowest (kJ/mol)
1	H17-N1-C2-C3 29°; C3-C4-O5-C6 -14°; C4-O5-C6-F7 76°; C4-C8-O9-C10 78°; C8-O9-C10-C11 -178°	0.0
2	H17-N1-C2-C3 -166°; C3-C4-O5-C6 17°; C4-O5-C6-F7 -76°; C4-C8-O9-C10 67°; C8-O9-C10-C11 20°	2.6
3	H17-N1-C2-C3 27°; C3-C4-O5-C6 -113°; C4-O5-C6-F7 78°; C4-C8-O9-C10 77°; C8-O9-C10-C11 -180°	5.4
4	H17-N1-C2-C3 -27°; C3-C4-O5-C6 -112°; C4-O5-C6-F7 78°; C4-C8-O9-C10 79°; C8-O9-C10-C11 177°	6.0
5	H17-N1-C2-C3 26°; C3-C4-O5-C6 -154°; C4-O5-C6-F7 -94°; C4-C8-O9-C10 98°; C8-O9-C10-C11 -178°	8.9